Vibrations of CC(C)/N=C\C=C\C=O, C7H11NO (calculated, isolated molecules, harmonic)

Vibrational wavenumbers, cm⁻¹: 30, 75, 100, 138, 203, 225, 227, 259, 325, 345, 399, 436, 539, 563, 691, 822, 832, 933, 949, 957, 970, 1005, 1018, 1099, 1147, 1161, 1171, 1205, 1248, 1318, 1345, 1392, 1399, 1408, 1418, 1428, 1489, 1494, 1502, 1516, 1645, 1681, 1748, 2930, 3012, 3038, 3042, 3104, 3118, 3122, 3126, 3129, 3177, 3181
Zero-point energy: 105.6 kcal/mol
Entropy at 298.15 K (vibrations below 60 cm^-1 counted as 60): 417.3 J/(mol K)
Rotational constants (GHz): 4.567, 0.574, 0.552